## Effects of one substituent, calculated (gas phase, 298.15 K, ±0.5 kcal/mol)

### Bond dissociation enthalpy

substituent,molecule,product,bond dissociation enthalpy (kcal/mol)
mercapto,NC(=O)CCCCCS,NC(=O)C[CH]CCCS + [H],99.0
cyclopropyl,NC(=O)CCCCCC1CC1,NC(=O)C[CH]CCCC1CC1 + [H],98.7
aminomethyl,NCCCCCCC(N)=O,NCCCC[CH]CC(N)=O + [H],96.8
hydroxy,NC(=O)CCCCCO,NC(=O)C[CH]CCCO + [H],97.2
bromo,NC(=O)CCCCCBr,NC(=O)C[CH]CCCBr + [H],99.0
hydroxymethyl,NC(=O)CCCCCCO,NC(=O)C[CH]CCCCO + [H],97.5
ethynyl,C#CCCCCCC(N)=O,C#CCCC[CH]CC(N)=O + [H],99.1
carbamoyl,NC(=O)CCCCCC(N)=O,NC(=O)C[CH]CCCC(N)=O + [H],97.9
fluoro,NC(=O)CCCCCF,NC(=O)C[CH]CCCF + [H],97.3
nitro,NC(=O)CCCCC[N+](=O)[O-],NC(=O)C[CH]CCC[N+](=O)[O-] + [H],98.2
methylthio,CSCCCCCC(N)=O,CSCCC[CH]CC(N)=O + [H],98.5
methyl,CCCCCCC(N)=O,CCCC[CH]CC(N)=O + [H],99.6

substituent,molecule,product,bond dissociation enthalpy (kcal/mol)
propynyl,CC#CCC(Cl)C=O,[CH2]C#CC + O=C[CH]Cl,67.4
4-cyanophenyl,N#Cc1ccc(CC(Cl)C=O)cc1,[CH2]c1ccc(C#N)cc1 + O=C[CH]Cl,66.4
4-methoxyphenyl,COc1ccc(CC(Cl)C=O)cc1,[CH2]c1ccc(OC)cc1 + O=C[CH]Cl,67.2
H,CC(Cl)C=O,[CH3] + O=C[CH]Cl,80.2
2-hydroxyethyl,O=CC(Cl)CCCO,O=C[CH]Cl + [CH2]CCO,80.8
methoxycarbonyl,COC(=O)CC(Cl)C=O,[CH2]C(=O)OC + O=C[CH]Cl,76.0
phenoxy,O=CC(Cl)COc1ccccc1,O=C[CH]Cl + [CH2]Oc1ccccc1,76.0
4-chlorophenyl,O=CC(Cl)Cc1ccc(Cl)cc1,O=C[CH]Cl + [CH2]c1ccc(Cl)cc1,66.9

### Deprotonation enthalpy

substituent,molecule,product,deprotonation enthalpy (kcal/mol)
chloro,Clc1ncc[nH]1,Clc1ncc[n-]1,339.1
carbamoyl,NC(=O)c1ncc[nH]1,NC(=O)c1ncc[n-]1,343.4
hydroxymethyl,OCc1ncc[nH]1,OCc1ncc[n-]1,342.3
nitro,O=[N+]([O-])c1ncc[nH]1,O=[N+]([O-])c1ncc[n-]1,328.7
methyl,Cc1ncc[nH]1,Cc1ncc[n-]1,351.2
carboxy,O=C(O)c1ncc[nH]1,O=C(O)c1ncc[n-]1,334.3
methylthio,CSc1ncc[nH]1,CSc1ncc[n-]1,344.8
acetamido,CC(=O)Nc1ncc[nH]1,CC(=O)Nc1ncc[n-]1,343.1
methylsulfonyl,CS(=O)(=O)c1ncc[nH]1,CS(=O)(=O)c1ncc[n-]1,331.5
phenyl,c1ccc(-c2ncc[nH]2)cc1,c1ccc(-c2ncc[n-]2)cc1,341.5
ethyl,CCc1ncc[nH]1,CCc1ncc[n-]1,350.0
mercapto,Sc1ncc[nH]1,Sc1ncc[n-]1,342.4